**Calculated conformers (isolated molecules, atoms numbered as in the SMILES, hydrogens last, ±0.1 kcal/mol)**

**Cc1ccccc1CN[C@@H]1CCCC[C@](C)(F)C1**

conformer: shape, relative energy (kcal/mol)
1: C6-C7-C8-N9 -110°; C7-C8-N9-C10 63°; C8-N9-C10-C11 -167°, 0.00
2: C6-C7-C8-N9 -104°; C7-C8-N9-C10 168°; C8-N9-C10-C11 -171°, 0.09
3: C6-C7-C8-N9 104°; C7-C8-N9-C10 -178°; C8-N9-C10-C11 -162°, 0.25
4: C6-C7-C8-N9 109°; C7-C8-N9-C10 -50°; C8-N9-C10-C11 -75°, 0.39
5: C6-C7-C8-N9 107°; C7-C8-N9-C10 -53°; C8-N9-C10-C11 -76°, 0.41

**Cc1ccccc1COc1cnc2c(n1)CCN2**

1: C6-C7-C8-O9 116°; C7-C8-O9-C10 -74°; C8-O9-C10-C11 170°, 0.00
2: C6-C7-C8-O9 116°; C7-C8-O9-C10 -73°; C8-O9-C10-C11 169°, 0.01
3: C6-C7-C8-O9 47°; C7-C8-O9-C10 71°; C8-O9-C10-C11 -170°, 0.11
4: C6-C7-C8-O9 -112°; C7-C8-O9-C10 -177°; C8-O9-C10-C11 177°, 0.20

**Cc1ccccc1Cc1cc2ncnc(C(N)=O)c2nn1**

1: C6-C7-C8-C9 99°; C7-C8-C9-C10 -12°; N14-C15-C16-N17 -180°; C15-C16-N17-H33 180°; hydrogen bond N17-H···N20 1.94 Å, 0.00
2: C6-C7-C8-C9 95°; C7-C8-C9-C10 113°; N14-C15-C16-N17 -177°; C15-C16-N17-H33 -179°; hydrogen bond N17-H···N20 1.94 Å, 1.16
3: C6-C7-C8-C9 70°; C7-C8-C9-C10 64°; N14-C15-C16-N17 179°; C15-C16-N17-H33 180°; hydrogen bond N17-H···N20 1.94 Å, 1.73
4: C6-C7-C8-C9 -48°; C7-C8-C9-C10 -62°; N14-C15-C16-N17 -174°; C15-C16-N17-H33 -6°; hydrogen bond N17-H···N20 1.94 Å, 1.99

**Cc1ccccc1Cc1ccccc1C(F)(F)F**

1: C6-C7-C8-C9 106°; C7-C8-C9-C10 -25°; C13-C14-C15-F16 -6°, 0.00
2: C6-C7-C8-C9 0°; C7-C8-C9-C10 84°; C13-C14-C15-F16 114°, 1.13
3: C6-C7-C8-C9 123°; C7-C8-C9-C10 120°; C13-C14-C15-F16 138°, 2.98

**Cc1ccccc1Cc1cnncn1**

1: C6-C7-C8-C9 106°; C7-C8-C9-C10 -33°, 0.00
2: C6-C7-C8-C9 -85°; C7-C8-C9-C10 -106°, 1.10
3: C6-C7-C8-C9 66°; C7-C8-C9-C10 78°, 1.26
4: C6-C7-C8-C9 36°; C7-C8-C9-C10 65°, 1.46

**Cc1ccccc1N(CCn1ccnc1)Cc1ccccc1**

1: C6-C7-N8-C9 -24°; C7-N8-C9-C10 -66°; N8-C9-C10-N11 -59°; C9-C10-N11-C12 89°; C7-N8-C16-C17 154°, 0.00
2: C6-C7-N8-C9 29°; C7-N8-C9-C10 65°; N8-C9-C10-N11 179°; C9-C10-N11-C12 -76°; C7-N8-C16-C17 67°, 2.97
3: C6-C7-N8-C9 -28°; C7-N8-C9-C10 -66°; N8-C9-C10-N11 178°; C9-C10-N11-C12 70°; C7-N8-C16-C17 160°, 3.01
4: C6-C7-N8-C9 24°; C7-N8-C9-C10 158°; N8-C9-C10-N11 176°; C9-C10-N11-C12 -72°; C7-N8-C16-C17 84°, 3.70